Calculated conformers (isolated molecules, atoms numbered as in the SMILES, hydrogens last, machine-learned potential, ±0.1 kcal/mol)

CNc1cscc1N(B(O)O)C(=O)Nc1ccccc1:

| conformer | shape | energy above the lowest (kcal/mol) |
| --- | --- | --- |
| 1 | C1-N2-C3-C4 -16°; C6-C7-N8-B9 -85°; C7-N8-B9-O10 2°; N8-B9-O10-H27 0°; N8-B9-O11-H28 0°; hydrogen bond O11-H···O13 1.81 Å | 0.00 |
| 2 | C1-N2-C3-C4 7°; C6-C7-N8-B9 68°; C7-N8-B9-O10 0°; N8-B9-O10-H27 0°; N8-B9-O11-H28 -180°; hydrogen bond N2-H···O13 2.16 Å; hydrogen bond N14-H···O11 1.85 Å | 1.05 |
| 3 | C1-N2-C3-C4 130°; C6-C7-N8-B9 -79°; C7-N8-B9-O10 -176°; N8-B9-O10-H27 1°; N8-B9-O11-H28 3°; hydrogen bond O10-H···O13 1.79 Å | 3.09 |
| 4 | C1-N2-C3-C4 16°; C6-C7-N8-B9 -68°; C7-N8-B9-O10 -168°; N8-B9-O10-H27 6°; N8-B9-O11-H28 -178°; hydrogen bond O10-H···O13 1.79 Å | 3.57 |
| 5 | C1-N2-C3-C4 -113°; C6-C7-N8-B9 -117°; C7-N8-B9-O10 152°; N8-B9-O10-H27 175°; N8-B9-O11-H28 -19°; hydrogen bond N14-H···O10 1.85 Å | 4.32 |

CNc1csnn1:

| conformer | shape | energy above the lowest (kcal/mol) |
| --- | --- | --- |
| 1 | C1-N2-C3-C4 -19° | 0.00 |
| 2 | C1-N2-C3-C4 164° | 1.39 |

CNc1n[nH]c(N[C@H]2CCNC2)n1:

| conformer | shape | energy above the lowest (kcal/mol) |
| --- | --- | --- |
| 1 | C1-N2-C3-N4 -19°; N5-C6-N7-C8 -26°; C6-N7-C8-C9 -51°; hydrogen bond N5-H···N11 1.99 Å | 0.00 |
| 2 | C1-N2-C3-N4 152°; N5-C6-N7-C8 -26°; C6-N7-C8-C9 -51°; hydrogen bond N5-H···N11 1.99 Å | 0.89 |
| 3 | C1-N2-C3-N4 18°; N5-C6-N7-C8 -165°; C6-N7-C8-C9 69° | 2.06 |
| 4 | C1-N2-C3-N4 -17°; N5-C6-N7-C8 166°; C6-N7-C8-C9 172° | 2.28 |

CNc1n[nH]c(O)c1S(C)(=O)=O:

| conformer | shape | energy above the lowest (kcal/mol) |
| --- | --- | --- |
| 1 | C1-N2-C3-N4 -12°; N5-C6-O7-H18 175°; C6-C8-S9-C10 -104°; hydrogen bond O7-H···O12 1.91 Å | 0.00 |
| 2 | C1-N2-C3-N4 -118°; N5-C6-O7-H18 -177°; C6-C8-S9-C10 -110°; hydrogen bond O7-H···O12 1.82 Å | 2.92 |
| 3 | C1-N2-C3-N4 -141°; N5-C6-O7-H18 -171°; C6-C8-S9-C10 102°; hydrogen bond O7-H···O11 1.80 Å | 4.77 |

CNc1n[nH]cc1C(F)(F)F:

| conformer | shape | energy above the lowest (kcal/mol) |
| --- | --- | --- |
| 1 | C1-N2-C3-N4 -13°; C6-C7-C8-F9 136° | 0.00 |
| 2 | C1-N2-C3-N4 -141°; C6-C7-C8-F9 -129° | 2.20 |

CNc1n[nH]cc1[Si](C)(C)C:

| conformer | shape | energy above the lowest (kcal/mol) |
| --- | --- | --- |
| 1 | C1-N2-C3-N4 -12°; C6-C7-Si8-C9 -118° | 0.00 |
| 2 | C1-N2-C3-N4 122°; C6-C7-Si8-C9 135° | 1.72 |
| 3 | C1-N2-C3-N4 -96°; C6-C7-Si8-C9 127° | 2.31 |